Relaxed molecules, computed positions (pm). Atoms in the order of the SMILES, hydrogens last

atom x y z
C1 -51.0 -265.5 244.9
C2 -66.1 -184.0 157.0
C3 -86.5 -89.2 53.3
C4 8.3 -4.6 10.4
C5 -20.7 91.3 -99.6
C6 93.3 179.6 -142.2
O7 -130.2 97.2 -151.7
H8 -37.1 -336.9 322.2
H9 -184.0 -85.2 6.2
H10 107.2 -5.0 54.3
H11 126.9 239.9 -57.7
H12 177.8 118.4 -173.6
H13 61.9 244.2 -223.5

Bonds of each atom but hydrogen, with their lengths:
C1: C2 120.8, H8 106.1
C2: C1 120.8, C3 142.0
C3: C2 142.0, C4 134.1, H9 108.4
C4: C3 134.1, C5 148.8, H10 108.2
C5: C4 148.8, C6 150.4, O7 121.4
C6: C5 150.4, H11 109.1, H12 109.0, H13 108.5
O7: C5 121.4

Double bonds: C3=C4, C5=O7
Triple bond: C1#C2

SMILES: C#C/C=C/C(C)=O


atom x y z
C1 -191.2 -107.5 -67.4
C2 -73.2 -19.6 -108.8
C3 -13.5 50.1 9.7
N4 -24.7 167.2 53.1
C5 -105.6 264.3 -17.2
O6 60.2 -37.6 91.7
C7 185.9 -65.0 49.1
C8 255.4 -156.9 144.6
O9 232.4 -19.7 -52.0
H10 -272.5 -47.2 -27.2
H11 -161.2 -178.8 9.2
H12 -229.1 -163.3 -152.9
H13 5.2 -80.1 -154.2
H14 -104.3 53.3 -183.2
H15 -163.7 224.7 -100.7
H16 -173.9 309.8 54.3
H17 -40.2 343.1 -54.1
H18 354.6 -179.2 107.3
H19 261.7 -109.1 242.2
H20 197.7 -248.4 156.4

Bonds of each atom but hydrogen, with their lengths:
C1: C2 152.9, H10 108.9, H11 108.9, H12 108.9
C2: C1 152.9, C3 149.9, H13 108.9, H14 108.7
C3: C2 149.9, N4 125.4, O6 140.9
N4: C3 125.4, C5 144.6
C5: N4 144.6, H15 109.2, H16 108.8, H17 108.8
O6: C3 140.9, C7 135.5
C7: O6 135.5, C8 149.7, O9 120.1
C8: C7 149.7, H18 108.3, H19 108.9, H20 108.8
O9: C7 120.1

Double bonds: C3=N4, C7=O9

SMILES: CC/C(=N\C)OC(C)=O


atom x y z
F1 180.6 433.9 -66.2
C2 136.5 311.8 -31.1
C3 27.8 258.3 -98.0
C4 -16.9 132.0 -61.5
C5 45.2 60.1 40.8
C6 -6.6 -75.8 82.7
C7 -147.3 -70.8 147.8
C8 -246.1 -116.2 39.0
C9 -157.4 -188.0 -59.1
C10 -26.7 -168.2 -36.6
Si11 111.0 -236.5 -140.1
C12 154.5 117.6 105.3
C13 201.3 243.8 70.0
H14 -19.6 314.8 -176.9
H15 -100.6 88.3 -114.3
H16 65.8 -118.0 152.7
H17 -170.0 28.1 187.3
H18 -150.3 -141.4 230.8
H19 -324.8 -180.4 78.7
H20 -295.9 -31.9 -9.7
H21 -196.8 -246.7 -141.1
H22 203.3 -315.3 -55.9
H23 54.1 -323.4 -245.0
H24 188.6 -127.7 -203.0
H25 204.1 62.9 184.5
H26 286.0 288.9 119.5

Bonds of each atom but hydrogen, with their lengths:
F1: C2 134.5
C2: F1 134.5, C3 138.4, C13 138.0
C3: C2 138.4, C4 138.9, H14 108.0
C4: C3 138.9, C5 139.6, H15 108.2
C5: C4 139.6, C6 151.4, C12 139.3
C6: C5 151.4, C7 155.1, C10 152.2, H16 109.2
C7: C6 155.1, C8 153.8, H17 108.9, H18 109.0
C8: C7 153.8, C9 150.5, H19 109.0, H20 109.4
C9: C8 150.5, C10 134.1, H21 108.3
C10: C6 152.2, C9 134.1, Si11 185.3
Si11: C10 185.3, H22 147.7, H23 147.6, H24 147.7
C12: C5 139.3, C13 139.2, H25 108.3
C13: C2 138.0, C12 139.2, H26 108.0

Double bond: C9=C10
Aromatic bonds: C2:C3, C2:C13, C3:C4, C4:C5, C5:C12, C12:C13

SMILES: Fc1ccc([C@H]2CCC=C2[SiH3])cc1